**Bond dissociation enthalpies, calculated (isolated molecules, 298.15 K, some bonds left out, ±3 kJ/mol)**

**CNC1([N+](=O)[O-])CCC(CNC2CCCCCC2)CO1**

bond: radicals formed; bond dissociation enthalpy (kJ/mol)
- C-H: CNC1([N+](=O)[O-])C[CH]C(CNC2CCCCCC2)CO1 + hydrogen atom ([H]); 419.6
- C-H: CNC1([N+](=O)[O-])CC[C](CNC2CCCCCC2)CO1 + hydrogen atom ([H]); 417.4
- N-H: C[N]C1([N+](=O)[O-])CCC(CNC2CCCCCC2)CO1 + hydrogen atom ([H]); 415.5
- C-H: CNC1([N+](=O)[O-])CCC(CNC2CCCCCC2)[CH]O1 + hydrogen atom ([H]); 407.2
- C-H: CNC1([N+](=O)[O-])CCC(CNC2[CH]CCCCC2)CO1 + hydrogen atom ([H]); 407.0
- C-H: CNC1([N+](=O)[O-])CCC(CNC2CC[CH]CCC2)CO1 + hydrogen atom ([H]); 401.3
- C-H: CNC1([N+](=O)[O-])CCC(CNC2C[CH]CCCC2)CO1 + hydrogen atom ([H]); 399.5
- C-H: [CH2]NC1([N+](=O)[O-])CCC(CNC2CCCCCC2)CO1 + hydrogen atom ([H]); 398.7
- N-H: CNC1([N+](=O)[O-])CCC(C[N]C2CCCCCC2)CO1 + hydrogen atom ([H]); 387.2
- C-H: CNC1([N+](=O)[O-])CCC(CN[C]2CCCCCC2)CO1 + hydrogen atom ([H]); 381.5
- C-H: CNC1([N+](=O)[O-])CCC([CH]NC2CCCCCC2)CO1 + hydrogen atom ([H]); 380.5
- C-N: methyl radical ([CH3]) + [NH]C1([N+](=O)[O-])CCC(CNC2CCCCCC2)CO1; 366.4
- C-N: [CH2]C1CCC(NC)([N+](=O)[O-])OC1 + [NH]C1CCCCCC1; 341.8
- C-C: CNC1([N+](=O)[O-])CC[CH]CO1 + [CH2]NC1CCCCCC1; 340.6
- C-N: CNC1([N+](=O)[O-])CCC(C[NH])CO1 + [CH]1CCCCCC1; 332.4

**CNC12CCC1CCCCCC2C(C)(C)C**

- C-H: CNC12C[CH]C1CCCCCC2C(C)(C)C + hydrogen atom ([H]); 416.3
- C-H: [CH2]C(C)(C)C1CCCCCC2CCC21NC + hydrogen atom ([H]); 416.3
- C-H: CNC12[CH]CC1CCCCCC2C(C)(C)C + hydrogen atom ([H]); 407.7
- C-H: CNC12CCC1CC[CH]CCC2C(C)(C)C + hydrogen atom ([H]); 402.2
- C-H: CNC12CCC1[CH]CCCCC2C(C)(C)C + hydrogen atom ([H]); 395.4
- C-H: CNC12CC[C]1CCCCCC2C(C)(C)C + hydrogen atom ([H]); 395.0
- C-H: CNC12CCC1C[CH]CCCC2C(C)(C)C + hydrogen atom ([H]); 393.9
- C-H: CNC12CCC1CCC[CH]CC2C(C)(C)C + hydrogen atom ([H]); 393.3
- C-H: CNC12CCC1CCCC[CH]C2C(C)(C)C + hydrogen atom ([H]); 391.3
- C-H: CNC12CCC1CCCCC[C]2C(C)(C)C + hydrogen atom ([H]); 387.4
- N-H: C[N]C12CCC1CCCCCC2C(C)(C)C + hydrogen atom ([H]); 382.8
- C-H: [CH2]NC12CCC1CCCCCC2C(C)(C)C + hydrogen atom ([H]); 378.5
- C-C: CNC12CCC1CCCCCC2[C](C)C + methyl radical ([CH3]); 337.8
- C-N: C[NH] + CC(C)(C)C1CCCCCC2CC[C]21; 313.3
- C-N: methyl radical ([CH3]) + CC(C)(C)C1CCCCCC2CCC21[NH]; 310.7
- C-C: CNC12[CH]CCCCCC1CC2 + tert-butyl radical (C[C](C)C); 305.1

**CNC12CCCC1CC2**

- C-H: CNC12CCC[C]1CC2 + hydrogen atom ([H]); 431.7
- C-H: CNC12[CH]CC1CCC2 + hydrogen atom ([H]); 416.1
- C-H: CNC12C[CH]C1CCC2 + hydrogen atom ([H]); 414.2
- C-H: CNC12C[CH]CC1CC2 + hydrogen atom ([H]); 412.5
- C-H: CNC12CC[CH]C1CC2 + hydrogen atom ([H]); 412.1
- C-H: CNC12[CH]CCC1CC2 + hydrogen atom ([H]); 408.4
- N-H: C[N]C12CCCC1CC2 + hydrogen atom ([H]); 393.2
- C-H: [CH2]NC12CCCC1CC2 + hydrogen atom ([H]); 386.7
- C-N: C[NH] + C1C[C]2CCC2C1; 369.8
- C-N: methyl radical ([CH3]) + [NH]C12CCCC1CC2; 334.5

**CNC12CCCCC13CNC3COCC2**

- C-H: CNC12[CH]CCCC13CNC3COCC2 + hydrogen atom ([H]); 431.9
- C-H: CNC12CC[CH]CC13CNC3COCC2 + hydrogen atom ([H]); 430.9
- C-H: CNC12CCC[CH]C13CNC3COCC2 + hydrogen atom ([H]); 422.6
- C-H: CNC12C[CH]CCC13CNC3COCC2 + hydrogen atom ([H]); 421.4
- C-H: CNC12[CH]COCC3NCC31CCCC2 + hydrogen atom ([H]); 417.0
- C-H: CNC12CCCCC13CNC3[CH]OCC2 + hydrogen atom ([H]); 412.8
- C-H: CNC12C[CH]OCC3NCC31CCCC2 + hydrogen atom ([H]); 408.5
- N-H: CNC12CCCCC13C[N]C3COCC2 + hydrogen atom ([H]); 407.4
- N-H: C[N]C12CCCCC13CNC3COCC2 + hydrogen atom ([H]); 403.1
- C-H: CNC12CCCCC13[CH]NC3COCC2 + hydrogen atom ([H]); 394.2
- C-H: CNC12CCCCC13CN[C]3COCC2 + hydrogen atom ([H]); 392.6
- C-H: [CH2]NC12CCCCC13CNC3COCC2 + hydrogen atom ([H]); 391.1
- C-N: methyl radical ([CH3]) + [NH]C12CCCCC13CNC3COCC2; 338.5
- C-N: C[NH] + C1CCC23CNC2COCC[C]3C1; 335.2

**CNC12CCNC(C)(N(C)C)CC1CSCC2**

- C-H: [CH2]C1(N(C)C)CC2CSCCC2(NC)CCN1 + hydrogen atom ([H]); 428.1
- C-H: CNC12[CH]CSCC1CC(C)(N(C)C)NCC2 + hydrogen atom ([H]); 414.0
- C-H: CNC12[CH]CNC(C)(N(C)C)CC1CSCC2 + hydrogen atom ([H]); 403.8
- N-H: CNC12CC[N]C(C)(N(C)C)CC1CSCC2 + hydrogen atom ([H]); 401.5
- C-H: CNC12CCNC(C)(N(C)C)[CH]C1CSCC2 + hydrogen atom ([H]); 394.8
- C-H: CNC12C[CH]SCC1CC(C)(N(C)C)NCC2 + hydrogen atom ([H]); 394.4
- C-H: CNC12CCNC(C)(N(C)C)CC1[CH]SCC2 + hydrogen atom ([H]); 393.0
- C-H: CNC12CCNC(C)(N(C)C)C[C]1CSCC2 + hydrogen atom ([H]); 386.4
- C-H: [CH2]N(C)C1(C)CC2CSCCC2(NC)CCN1 + hydrogen atom ([H]); 385.9
- C-H: [CH2]NC12CCNC(C)(N(C)C)CC1CSCC2 + hydrogen atom ([H]); 383.5
- C-H: CNC12C[CH]NC(C)(N(C)C)CC1CSCC2 + hydrogen atom ([H]); 372.3
- C-C: CNC12CCN[C](N(C)C)CC1CSCC2 + methyl radical ([CH3]); 330.9
- C-N: methyl radical ([CH3]) + CN(C)C1(C)CC2CSCCC2([NH])CCN1; 330.8
- C-N: C[NH] + CN(C)C1(C)CC2CSCC[C]2CCN1; 330.1
- C-N: C[N]C1(C)CC2CSCCC2(NC)CCN1 + methyl radical ([CH3]); 320.8
- C-N: CNC12CCN[C](C)CC1CSCC2 + C[N]C; 292.0